## Calculated electron affinities of radicals (isolated molecules, 298.15 K, from a machine-learned potential, ±0.6 kcal/mol)

radical: anion | electron affinity (kcal/mol)
[CH2]C(=O)c1cc2ccc(N(C)C)cc2o1: [CH2-]C(=O)c1cc2ccc(N(C)C)cc2o1 | 50.2
CC(C)C(C)([C](F)C(=O)Nc1ncccc1Br)C1CCSC1: CC(C)C(C)([C-](F)C(=O)Nc1ncccc1Br)C1CCSC1 | 49.7
CC(C)C(C)(C1CCSC1)C(F)C(=O)[N]c1ncccc1Br: CC(C)C(C)(C1CCSC1)C(F)C(=O)[N-]c1ncccc1Br | 78.4
[C]#CCC=Cc1cccc(C(C)C)c1: [C-]#CCC=Cc1cccc(C(C)C)c1 | 73.0
[CH2]S(=O)(=O)c1cc(S(C)(=O)=O)nc(C)n1: [CH2-]S(=O)(=O)c1cc(S(C)(=O)=O)nc(C)n1 | 68.8